Conformers, computed (gas phase, atoms numbered as in the SMILES, hydrogens last, machine-learned potential, ±0.4 kJ/mol)

**O=C(N[C@@H]1CS[C@H]2CCC[C@H]2C1)c1cccc([N+](=O)[O-])c1**

| conformer | shape | relative energy (kJ/mol) |
| --- | --- | --- |
| 1 | O1-C2-N3-C4 -2°; C2-N3-C4-C5 62°; O1-C2-C13-C14 22°; C16-C17-N18-O19 0°; N3 on C4 equatorial; C8 on C7 equatorial; C10 on C11 axial | 0.00 |
| 2 | O1-C2-N3-C4 1°; C2-N3-C4-C5 -151°; O1-C2-C13-C14 -155°; C16-C17-N18-O19 -178°; N3 on C4 equatorial; C8 on C7 equatorial; C10 on C11 axial | 0.26 |
| 3 | O1-C2-N3-C4 -3°; C2-N3-C4-C5 62°; O1-C2-C13-C14 -156°; C16-C17-N18-O19 -179°; N3 on C4 equatorial; C8 on C7 equatorial; C10 on C11 axial | 3.38 |
| 4 | O1-C2-N3-C4 -1°; C2-N3-C4-C5 -79°; O1-C2-C13-C14 152°; C16-C17-N18-O19 178° | 7.31 |
| 5 | O1-C2-N3-C4 6°; C2-N3-C4-C5 -138°; O1-C2-C13-C14 14°; C16-C17-N18-O19 -179° | 7.97 |

**CSCOC[N+](=O)[O-]**

| conformer | shape | relative energy (kJ/mol) |
| --- | --- | --- |
| 1 | C1-S2-C3-O4 66°; S2-C3-O4-C5 67°; C3-O4-C5-N6 80°; O4-C5-N6-O7 174° | 0.00 |
| 2 | C1-S2-C3-O4 71°; S2-C3-O4-C5 61°; C3-O4-C5-N6 -96°; O4-C5-N6-O7 165° | 3.63 |
| 3 | C1-S2-C3-O4 -71°; S2-C3-O4-C5 169°; C3-O4-C5-N6 -80°; O4-C5-N6-O7 -178° | 8.00 |
| 4 | C1-S2-C3-O4 -69°; S2-C3-O4-C5 159°; C3-O4-C5-N6 77°; O4-C5-N6-O7 175° | 11.02 |

**C/N=C(\C)C(C)C**

| conformer | shape | relative energy (kJ/mol) |
| --- | --- | --- |
| 1 | N2-C3-C5-C6 -12° | 0.00 |
| 2 | N2-C3-C5-C6 -119° | 1.09 |

**C=CC1=C[C@@H]1B(O)O**

| conformer | shape | relative energy (kJ/mol) |
| --- | --- | --- |
| 1 | C1-C2-C3-C4 -178°; C4-C5-B6-O7 -27°; C5-B6-O7-H14 0°; C5-B6-O8-H15 179° | 0.00 |
| 2 | C1-C2-C3-C4 -180°; C4-C5-B6-O7 -28°; C5-B6-O7-H14 0°; C5-B6-O8-H15 -1° | 7.54 |
| 3 | C1-C2-C3-C4 -179°; C4-C5-B6-O7 -24°; C5-B6-O7-H14 -179°; C5-B6-O8-H15 -180° | 17.71 |
| 4 | C1-C2-C3-C4 1°; C4-C5-B6-O7 -30°; C5-B6-O7-H14 0°; C5-B6-O8-H15 0° | 18.32 |

**C=C[C@@H](OC/C=C/N(C)C)[N+](=O)[O-]**

| conformer | shape | relative energy (kJ/mol) |
| --- | --- | --- |
| 1 | C1-C2-C3-O4 139°; C2-C3-O4-C5 -162°; C3-O4-C5-C6 -63°; O4-C5-C6-C7 107°; C6-C7-N8-C9 150° | 0.00 |
| 2 | C1-C2-C3-O4 136°; C2-C3-O4-C5 -178°; C3-O4-C5-C6 59°; O4-C5-C6-C7 -111°; C6-C7-N8-C9 -150° | 0.32 |
| 3 | C1-C2-C3-O4 139°; C2-C3-O4-C5 -173°; C3-O4-C5-C6 174°; O4-C5-C6-C7 113°; C6-C7-N8-C9 10° | 6.79 |
| 4 | C1-C2-C3-O4 6°; C2-C3-O4-C5 -170°; C3-O4-C5-C6 54°; O4-C5-C6-C7 90°; C6-C7-N8-C9 -8° | 6.99 |
| 5 | C1-C2-C3-O4 135°; C2-C3-O4-C5 -179°; C3-O4-C5-C6 50°; O4-C5-C6-C7 92°; C6-C7-N8-C9 -150° | 7.95 |

**N#C[C@@](N)(Cc1ccccc1)c1cccs1**

| conformer | shape | relative energy (kJ/mol) |
| --- | --- | --- |
| 1 | C2-C3-N4-H17 61°; C2-C3-C5-C6 -65°; C3-C5-C6-C7 -93°; C2-C3-C12-C13 -23° | 0.00 |
| 2 | C2-C3-N4-H17 61°; C2-C3-C5-C6 62°; C3-C5-C6-C7 90°; C2-C3-C12-C13 -25° | 0.64 |
| 3 | C2-C3-N4-H17 -58°; C2-C3-C5-C6 -65°; C3-C5-C6-C7 85°; C2-C3-C12-C13 152° | 5.38 |
| 4 | C2-C3-N4-H17 -61°; C2-C3-C5-C6 63°; C3-C5-C6-C7 91°; C2-C3-C12-C13 162° | 6.83 |